# Reaction thermochemistry (calculated, gas phase, 298.15 K, ±0.6 kcal/mol)

reaction	type	heat of reaction (kcal/mol)
CC(C)CC#CCC=O + ClCl ⇌ CC(C)(Cl)CC#CCC=O + Cl	chlorination of a saturated carbon	-33.5
CC(C)CC#CCC=O + C ⇌ CCC + CCC#CCC=O	exchange of groups with methane	5.1
CC(CCl)C(N)=O + O ⇌ CC(CCl)C(=O)O + N	hydrolysis of the C(=O)-N bond	1.6
CC(CCl)C(N)=O ⇌ C=C(C)C(N)=O + Cl	loss of hydrogen chloride	13.2